# Enthalpies of isomers, calculated (gas phase, 298.15 K)

## C8H8N4O3S (±0.03 eV)

isomer	relative enthalpy (eV)
Nc1cn(/C=C(\O)c2cc(O)c(O)s2)nn1	0.000
NS(=O)(=O)c1c(NO)cnc2cnccc12	0.047
Cc1cccnc1NS(=O)(=O)c1ncno1	0.065
COc1cccc(S(=O)(=O)c2nn[nH]n2)c1	0.743

## C12H13NO (±0.01 eV)

isomer	relative enthalpy (eV)
C(=C(\c1ccncc1)C1CC1)/[C@H]1CO1	0.000
C(=C(/c1ccncc1)C1CC1)/[C@H]1CO1	0.012

## C7H9F3 (±0.02 eV)

isomer	relative enthalpy (eV)
CC#CCCCC(F)(F)F	0.000
C#C[C@H](C)CCC(F)(F)F	0.122
C#CCC[C@H](C)C(F)(F)F	0.136
C#CCCCCC(F)(F)F	0.181
C#CC(C)(C)CC(F)(F)F	0.204
FC(F)(F)[C@H]1C[C@@H]1C1CC1	0.238

## C7H15FOSSi (±0.02 eV)

isomer	relative enthalpy (eV)
C[Si](C)(C)[C@H]1CCS[C@H](F)O1	0.000
C[Si](C)(C)COC(=S)CCF	0.281

## C5H7F2NO2S (±0.009 eV)

isomer	relative enthalpy (eV)
CS(=O)(=O)/C=C/C=N/C(F)F	0.000
CS(=O)(=O)/C=C\C=N\C(F)F	0.092
CS(=O)(=O)/C=C/C=N\C(F)F	0.175
CS(=O)(=O)/C=C\C=N/C(F)F	0.319

## C13H22 (±0.01 eV)

isomer	relative enthalpy (eV)
C1CC[C@H]2[C@H](C1)C[C@H]1CCCC[C@H]12	0.000
C1CC[C@H]2[C@@H](C1)C[C@H]1CCCC[C@H]12	0.123
C1CC[C@H]2[C@H](C1)C[C@H]1CCCC[C@@H]12	0.177
C1CC[C@H]2[C@H](C1)C[C@@H]1CCCC[C@H]12	0.335

## C7H10N2O (±0.009 eV)

isomer	relative enthalpy (eV)
CC#CCC(=O)/N=C/CN	0.000
CC#CCC(=O)/N=C\CN	0.054

## C7H12N6O (±0.03 eV)

isomer	relative enthalpy (eV)
O=C(Nc1nn[nH]n1)NC1CCCC1	0.000
C1CCN[C@H](/N=N/c2nnon2)CC1	4.054